Calculated electron affinities of radicals (gas phase, 298.15 K, ±0.03 eV)

| radical | anion | electron affinity (eV) |
| --- | --- | --- |
| CC(C)(C)c1coc(C[NH])n1 | CC(C)(C)c1coc(C[NH-])n1 | 1.097 |
| [CH2]C(=O)CC(=O)CC(O)c1ccc(F)cc1 | [CH2-]C(=O)CC(=O)CC(O)c1ccc(F)cc1 | 2.701 |
| CC(=O)CC(=O)[CH]C(O)c1ccc(F)cc1 | CC(=O)CC(=O)[CH-]C(O)c1ccc(F)cc1 | 2.859 |
| [O]C(F)CCCl | [O-]C(F)CCCl | 3.025 |
| CC(=O)CC(=O)CC([O])c1ccc(F)cc1 | CC(=O)CC(=O)CC([O-])c1ccc(F)cc1 | 3.224 |
| [NH]C(=O)c1nc(Cl)cc(Cl)n1 | [NH-]C(=O)c1nc(Cl)cc(Cl)n1 | 3.327 |
| CC(=O)[CH]C(=O)CC(O)c1ccc(F)cc1 | CC(=O)[CH-]C(=O)CC(O)c1ccc(F)cc1 | 3.350 |